One bond to hydrogen stretched or pressed: calculated positions (Å) and forces (eV/Å, ±0.009); atoms in the order of the SMILES, hydrogens last

molecule,bond,relaxed length (Å),length (Å),"force on H, away from its neighbour (eV/Å)",energy above the relaxed shape (eV)
CN(Cc1cccs1)C(=O)Cc1ccncc1,C1–H18,1.084,0.998,3.814,0.152

## CN(Cc1cccs1)C(=O)Cc1ccncc1

31
positions, forces
C 0.188 -1.870 1.169 0.833 -1.036 -3.330
N -0.924 -1.606 0.277 -0.015 -0.014 -0.083
C -0.851 -2.205 -1.054 -0.017 -0.019 -0.004
C -0.060 -1.359 -2.007 -0.027 0.001 0.007
C -0.540 -0.388 -2.844 0.023 -0.005 -0.001
C 0.492 0.301 -3.537 -0.021 0.017 -0.013
C 1.737 -0.155 -3.211 0.034 0.015 -0.013
S 1.658 -1.425 -2.068 0.016 -0.004 0.003
C -1.790 -0.563 0.423 -0.007 -0.029 -0.053
O -2.615 -0.289 -0.438 0.013 0.001 0.031
C -1.663 0.290 1.671 0.005 0.000 0.020
C -0.399 1.116 1.649 -0.013 -0.018 0.024
C 0.265 1.452 2.825 0.005 0.004 -0.023
C 1.427 2.211 2.755 -0.005 -0.007 0.004
N 1.966 2.643 1.613 -0.010 -0.001 -0.004
C 1.321 2.316 0.490 0.039 0.023 -0.032
C 0.152 1.568 0.453 -0.022 -0.005 -0.040
H -0.033 -1.593 2.102 -0.879 1.094 3.547
H 1.097 -1.350 0.858 0.019 -0.030 -0.075
H 0.382 -2.943 1.174 0.020 0.018 -0.055
H -1.864 -2.310 -1.433 0.014 0.003 0.000
H -0.412 -3.197 -0.947 -0.008 0.022 -0.001
H -1.593 -0.173 -2.931 -0.018 0.006 -0.001
H 0.318 1.095 -4.248 0.010 -0.010 0.009
H 2.690 0.177 -3.589 -0.019 -0.009 0.009
H -2.536 0.940 1.672 0.013 -0.004 0.004
H -1.695 -0.315 2.577 0.007 -0.009 0.003
H -0.111 1.126 3.785 -0.005 -0.005 0.013
H 1.955 2.479 3.661 0.007 0.006 0.010
H 1.766 2.666 -0.433 -0.010 -0.009 0.018
H -0.310 1.336 -0.499 0.015 0.004 0.025